**Proton affinities of C=CCOC(=O)CC=C (computed, gas phase, 298.15 K, ±0.5 kcal/mol)**

{"ion_formed": "C=CCOC(=[OH+])CC=C", "atom": "O", "proton_affinity_kcal_per_mol": 204.1}
{"ion_formed": "C=CC[OH+]C(=O)CC=C", "atom": "O", "proton_affinity_kcal_per_mol": 182.7}